Reaction energies (calculated, gas phase, 298.15 K, machine-learned potential, ±4 kJ/mol)

reaction: ΔH (kJ/mol); Gibbs energy of reaction (kJ/mol); log10 K
CN(O)c1ncccn1 + chlorine (ClCl) → ON(CCl)c1ncccn1 + hydrogen chloride (Cl): -126.4; -123.6; 21.6
CN(O)c1ncccn1 + chlorine (ClCl) → CN(O)c1ncc(Cl)cn1 + hydrogen chloride (Cl): -111.7; -110.2; 19.3
CN(O)c1nnc(C#N)n1C(CP(C)C)NN + methane (C) → hydrogen cyanide (C#N) + Cc1nnc(N(C)O)n1C(CP(C)C)NN: 7.0; -0.5; 0.1
CN(O)c1nnc(C#N)n1C(CP(C)C)NN + chlorine (ClCl) → CN(O)c1nnc(C#N)n1C(CP(C)CCl)NN + hydrogen chloride (Cl): -116.7; -116.4; 20.4
CN(OC=NO)c1ccc(C(=O)Nc2nnno2)o1 + water (O) → CN(OC=NO)c1ccc(C(=O)O)o1 + Nc1nnno1: -6.7; -21.2; 3.7
CN(OC=NO)c1ccc(C(=O)Nc2nnno2)o1 + chlorine (ClCl) → CN(OC=NO)c1cc(Cl)c(C(=O)Nc2nnno2)o1 + hydrogen chloride (Cl): -92.9; -97.7; 17.1
CN(c1c[nH]c2c(Oc3ccnnc3)cccc12)C1CCCS1 + chlorine (ClCl) → CN(c1c[nH]c2c(Oc3ccnnc3)c(Cl)ccc12)C1CCCS1 + hydrogen chloride (Cl): -117.0; -113.9; 19.9
CN(c1c[nH]c2c(Oc3ccnnc3)cccc12)C1CCCS1 + chlorine (ClCl) → ClCN(c1c[nH]c2c(Oc3ccnnc3)cccc12)C1CCCS1 + hydrogen chloride (Cl): -132.5; -129.4; 22.7
CN(c1cc(N)cc(P(C)C[Si](C)(C)C)c1)c1nccs1 + nitric acid (O[N+](=O)[O-]) → CN(c1cc(N)cc(P(C)C[Si](C)(C)C)c1)c1nc([N+](=O)[O-])cs1 + water (O): -109.1; -102.9; 18.0
CN(c1cc(N)cc(P(C)C[Si](C)(C)C)c1)c1nccs1 + nitric acid (O[N+](=O)[O-]) → CN(c1nccs1)c1cc(N)cc(P(C)C[Si](C)(C)C)c1[N+](=O)[O-] + water (O): -100.3; -92.2; 16.2